# Computed bond lengths and angles (gas phase, atoms numbered as in the SMILES, hydrogens last)

## C#CC[C@@H](C(=O)NCC(N)=O)C1CC1

bond     length (Å)
C1#C2    1.205
C2-C3    1.461
C3-C4    1.534
C4-C5    1.517
C5=O6    1.227
C5-N7    1.348
N7-C8    1.451
C8-C9    1.527
C9-N10   1.351
C9=O11   1.217
C4-C12   1.508
C12-C13  1.500
C13-C14  1.506
C14-C12  1.500

angle       value (degrees)
C1-C2-C3    177.5
C2-C3-C4    112.1
C3-C4-C5    109.1
C3-C4-C12   110.9
C5-C4-C12   109.2
C4-C5-O6    121.3
C4-C5-N7    116.5
O6-C5-N7    122.2
C5-N7-C8    122.0
N7-C8-C9    112.9
C8-C9-N10   114.1
C8-C9-O11   121.6
N10-C9-O11  124.2
C4-C12-C13  118.9

## C#CCNC(=O)[C@@H](CC)C1CC1

bond     length (Å)
C1#C2    1.204
C2-C3    1.460
C3-N4    1.451
N4-C5    1.356
C5=O6    1.221
C5-C7    1.519
C7-C8    1.526
C8-C9    1.522
C7-C10   1.511
C10-C11  1.500
C11-C12  1.507
C12-C10  1.500

angle        value (degrees)
C1-C2-C3     178.9
C2-C3-N4     110.2
C3-N4-C5     120.2
N4-C5-O6     121.5
N4-C5-C7     116.1
O6-C5-C7     122.4
C5-C7-C8     110.0
C5-C7-C10    108.4
C8-C7-C10    111.7
C7-C8-C9     112.9
C7-C10-C11   119.7
C7-C10-C12   119.0
C11-C10-C12  60.3
C10-C11-C12  59.8

## C#CCNC(=O)[C@@H](CCc1ccccc1)C(N)=O

bond     length (Å)
C1#C2    1.205
C2-C3    1.466
C3-N4    1.448
N4-C5    1.351
C5=O6    1.222
C5-C7    1.526
C7-C8    1.542
C8-C9    1.532
C9-C10   1.506
C10:C11  1.395
C11:C12  1.392
C12:C13  1.390
C13:C14  1.391
C14:C15  1.390
C7-C16   1.516
C16-N17  1.351
C16=O18  1.223
C15:C10  1.396

angle        value (degrees)
C1-C2-C3     178.9
C2-C3-N4     112.6
C3-N4-C5     120.8
N4-C5-O6     123.9
N4-C5-C7     115.6
O6-C5-C7     120.3
C5-C7-C8     110.1
C5-C7-C16    114.3
C8-C7-C16    108.1
C7-C8-C9     112.9
C8-C9-C10    112.1
C9-C10-C11   121.1
C9-C10-C15   120.2
C11-C10-C15  118.7

## C#CCNC(=O)[C@@H](CN)CC(C)(C)C

bond     length (Å)
C1#C2    1.205
C2-C3    1.469
C3-N4    1.450
N4-C5    1.369
C5=O6    1.218
C5-C7    1.520
C7-C8    1.534
C8-N9    1.465
C7-C10   1.525
C10-C11  1.537
C11-C12  1.528
C11-C13  1.528
C11-C14  1.527

angle        value (degrees)
C1-C2-C3     178.2
C2-C3-N4     112.5
C3-N4-C5     119.1
N4-C5-O6     122.4
N4-C5-C7     114.2
O6-C5-C7     123.3
C5-C7-C8     107.7
C5-C7-C10    111.7
C8-C7-C10    110.5
C7-C8-N9     111.6
C7-C10-C11   116.3
C10-C11-C12  107.6
C10-C11-C13  110.5
C10-C11-C14  111.5

## C=C[C@@H](C)C(=O)NCCc1ccccc1

bond     length (Å)
C1=C2    1.333
C2-C3    1.500
C3-C4    1.525
C3-C5    1.533
C5=O6    1.221
C5-N7    1.354
N7-C8    1.448
C8-C9    1.534
C9-C10   1.502
C10:C11  1.396
C11:C12  1.390
C12:C13  1.391
C13:C14  1.390
C14:C15  1.392
C15:C10  1.394

angle        value (degrees)
C1-C2-C3     124.6
C2-C3-C4     111.4
C2-C3-C5     112.5
C4-C3-C5     109.8
C3-C5-O6     122.3
C3-C5-N7     115.4
O6-C5-N7     122.3
C5-N7-C8     121.1
N7-C8-C9     112.9
C8-C9-C10    111.9
C9-C10-C11   120.9
C9-C10-C15   120.5
C11-C10-C15  118.5
C10-C11-C12  120.9

## C=C[C@@H](CC#N)C(=O)NCNC(C)=O

bond     length (Å)
C1=C2    1.331
C2-C3    1.500
C3-C4    1.539
C4-C5    1.463
C5#N6    1.156
C3-C7    1.524
C7=O8    1.221
C7-N9    1.353
N9-C10   1.448
C10-N11  1.442
N11-C12  1.367
C12-C13  1.502
C12=O14  1.221

angle        value (degrees)
C1-C2-C3     123.7
C2-C3-C4     110.0
C2-C3-C7     109.6
C4-C3-C7     107.7
C3-C4-C5     111.2
C4-C5-N6     177.2
C3-C7-O8     120.7
C3-C7-N9     116.1
O8-C7-N9     123.2
C7-N9-C10    119.2
N9-C10-N11   112.7
C10-N11-C12  117.9
N11-C12-C13  116.1
N11-C12-O14  120.7